## Bonds broken and formed, computed (isolated molecules, 298.15 K, bond dissociation enthalpies in kJ/mol, machine-learned potential, ±2 kJ/mol)

CC(C)(C)c1ccnc(C#N)n1 + water (O) → N#CO + CC(C)(C)c1ccncn1: ΔH 78.4 kJ/mol
  broken: C-C in CC(C)(C)c1ccnc(C#N)n1 523.3, O-H in water (O) 496.4
  formed: C-O in N#CO 491.9, C-H in CC(C)(C)c1ccncn1 449.4